Geometry, computed (isolated molecules, Å, at the energy minimum)

28
C10H16OS
C -0.483 -1.417 2.611
H 1.537 -2.714 0.664
C -0.266 3.855 -2.481
H -0.930 1.467 -1.951
H -0.691 -1.827 -1.648
S -1.623 0.430 0.159
H 0.026 4.824 -2.870
H 0.680 -0.127 0.521
C -0.810 2.921 -0.403
C -0.180 -0.699 0.160
H -0.657 -0.363 2.820
H 1.298 -1.250 -2.943
C 1.158 -0.874 -1.940
C 0.742 -2.728 1.408
H 0.453 -3.760 1.597
C 0.966 -1.944 2.721
H 1.699 -1.148 2.600
O -0.442 4.024 -1.085
C -0.494 -1.838 1.121
H 1.928 -0.232 -1.534
C 0.079 -1.190 -1.223
H -1.197 3.531 -2.949
H 0.514 3.121 -2.686
H -1.177 -2.014 3.200
H -0.922 3.129 0.652
C -1.042 1.699 -0.902
H -1.388 -2.359 0.774
H 1.221 -2.520 3.606

Structure: C=C[C@@H](S/C=C/OC)C1CCC1

26
C8H15NOS
H -1.697 -2.199 2.230
C 1.651 0.120 0.325
H -2.048 -0.046 -2.028
H -0.435 0.659 -1.792
H -2.478 -1.342 0.781
N -1.813 0.908 -0.197
H -0.889 -0.823 -0.937
C 3.284 -2.036 -0.342
S 0.768 1.586 0.716
C -1.751 -1.337 1.581
C 2.303 0.032 -0.842
C -0.976 0.974 0.971
H -1.373 1.770 1.606
H 3.960 -2.737 -0.819
H -2.912 2.114 -1.484
H -0.246 -0.293 2.600
C -1.261 0.133 -1.297
H 2.328 -2.521 -0.141
H 1.719 -0.646 1.083
C -2.204 2.226 -0.664
H -1.346 2.811 -1.024
C -0.955 -0.289 1.780
H -2.691 2.775 0.139
O 3.121 -0.961 -1.250
H 2.226 0.808 -1.591
H 3.715 -1.685 0.597

Structure: C=C[C@@H](S/C=C/OC)N(C)C

23
C7H12O2S2
C -0.048 1.103 -3.018
H 0.828 -0.914 3.796
H -0.812 0.353 -3.214
O 0.302 -1.442 1.920
H -2.251 1.562 -0.977
H 2.064 -1.856 2.935
C 0.465 -2.354 0.939
H 0.604 -2.662 3.570
H 0.104 0.402 0.582
C -0.183 -2.284 -0.229
C -1.351 1.644 -0.378
H 1.187 -3.141 1.126
C 0.995 -1.748 3.124
O 1.724 1.803 -1.207
H -0.478 2.081 -2.817
C -0.437 0.471 -0.360
S -1.362 -1.054 -0.649
H -1.723 3.636 0.187
H -0.160 2.884 0.837
H 0.645 1.163 -3.853
S 0.933 0.611 -1.596
H 0.020 -3.041 -0.971
C -1.065 2.782 0.254

Structure: C=C[C@@H](S/C=C\OC)[S@@](C)=O

23
C7H12O2S2
H -0.765 -2.849 1.415
C 0.677 1.047 1.257
H -1.478 0.711 -1.699
C -1.272 -0.844 0.734
H 1.500 2.241 -2.868
O -0.789 -2.717 -1.094
H 2.630 2.836 -1.633
S -0.465 -1.285 -0.866
O 0.991 1.741 -0.979
C -0.804 -1.825 1.767
H -0.170 -2.303 3.706
H -1.252 -0.553 -2.944
S -1.069 0.909 1.111
H -2.342 -0.980 0.551
H -2.584 -0.713 -1.772
H 1.141 0.844 2.210
H 2.526 1.567 0.394
C -1.570 -0.348 -1.925
H -0.521 -0.511 3.393
H 2.627 1.111 -2.088
C 1.456 1.455 0.250
C 2.008 1.995 -1.942
C -0.475 -1.526 3.021

Structure: C=C[C@@H](S/C=C\OC)[S@](C)=O

30
C12H15NOS
H -2.206 -2.847 0.528
H 0.963 1.009 3.105
H 1.525 -0.054 -1.080
C 2.761 1.194 1.469
H -2.546 1.125 -1.964
H -1.388 1.404 2.870
C -0.719 1.400 -0.763
C -1.596 1.647 -1.954
C -1.387 -2.237 0.167
H -2.539 -0.435 0.172
H 0.255 1.857 -0.926
S -1.533 2.297 0.620
C -0.740 1.656 2.043
N 0.063 -4.186 0.198
C -1.263 2.460 -2.955
C -0.533 -0.070 -0.491
H 3.415 1.578 0.693
H -0.772 -4.745 0.142
C 0.901 -2.025 -0.524
H -0.321 2.993 -2.952
H 0.809 -4.599 -0.336
O 1.481 1.762 1.242
C 0.571 1.448 2.195
C -0.144 -2.829 -0.073
C -1.574 -0.879 -0.039
H 2.715 0.106 1.405
H -1.921 2.613 -3.798
H 3.148 1.488 2.446
C 0.702 -0.664 -0.728
H 1.873 -2.465 -0.711

Structure: C=C[C@@H](S/C=C\OC)c1ccc(N)cc1

35
C15H18OS
C 0.574 0.997 0.856
H -3.283 5.150 -2.918
H 3.654 -0.881 0.731
C -3.150 4.538 -2.038
H 2.547 -2.392 -1.115
H -0.298 -3.255 -0.414
H -5.099 4.973 -1.239
C 2.157 -4.065 0.228
O -0.589 2.406 -0.614
H -1.149 3.922 -2.571
H -4.778 3.555 0.763
C -1.783 3.073 -0.718
H 0.324 -3.021 -2.058
C 1.565 -1.537 0.593
C -3.988 3.648 0.031
C 0.583 -3.342 -1.052
H -0.372 2.815 1.422
C 2.895 -1.165 2.669
C -4.170 4.440 -1.094
H 3.814 -0.897 3.170
H 2.050 -1.440 3.288
H 1.872 -4.968 -1.745
H 0.664 -5.560 -0.591
C 1.803 -2.684 -0.370
H -2.664 2.316 1.087
C -0.155 2.093 0.646
H 3.207 -4.342 0.280
C -2.795 2.955 0.226
H 1.709 -4.180 1.216
C 2.801 -1.165 1.339
H 1.002 0.823 1.833
S 0.954 -0.140 -0.413
C 1.280 -4.708 -0.869
C -1.955 3.858 -1.854
H 0.775 -1.817 1.294

Structure: C=C[C@@H](S/C=C\Oc1ccccc1)C1CCC1